A distorted molecule, calculated positions (Å) and forces (eV/Å, ±0.009). Atoms in the order of the SMILES, hydrogens last

**O=CC(=O)/C=C/[C@@H](O)[N+](=O)[O-]**

Energy above the relaxed shape: 0.87 eV

| atom | x (Å) | y (Å) | z (Å) | Fx (eV/Å) | Fy (eV/Å) | Fz (eV/Å) |
| --- | --- | --- | --- | --- | --- | --- |
| O1 | -2.71 | -1.50 | -1.76 | 0.08 | -1.51 | 2.38 |
| C2 | -2.51 | -2.04 | -0.65 | -1.72 | 0.44 | -2.82 |
| C3 | -1.40 | -1.62 | 0.16 | 2.49 | 0.23 | 3.76 |
| O4 | -1.22 | -2.09 | 1.32 | -0.87 | 0.63 | -2.59 |
| C5 | -0.50 | -0.57 | -0.35 | 2.59 | -0.39 | 3.34 |
| C6 | 0.59 | -0.18 | 0.44 | -3.78 | 0.79 | -5.78 |
| C7 | 1.48 | 0.86 | -0.10 | 2.09 | 0.05 | 0.90 |
| O8 | 1.23 | 1.45 | -1.29 | -1.44 | 1.09 | -0.94 |
| N9 | 1.57 | 1.94 | 0.95 | -1.63 | 2.55 | 1.39 |
| O10 | 2.16 | 1.71 | 1.99 | -0.05 | -0.16 | -0.77 |
| O11 | 0.91 | 2.99 | 0.73 | 1.16 | -1.75 | 0.09 |
| H12 | -3.13 | -2.84 | -0.18 | 0.04 | 0.34 | -0.56 |
| H13 | -0.56 | -0.20 | -1.30 | -0.45 | 0.70 | -2.00 |
| H14 | 0.71 | -0.48 | 1.37 | 0.67 | -1.55 | 4.12 |
| H15 | 2.53 | 0.51 | -0.05 | -0.42 | -0.11 | -0.57 |
| H16 | 0.54 | 2.18 | -1.16 | 1.24 | -1.35 | 0.06 |

Bond to hydrogen, length, relaxed length, force on H away from its neighbour:
C2–H12 1.12 1.10 -0.50
C5–H13 1.02 1.07 2.14
C6–H14 0.98 1.08 4.45
C7–H15 1.11 1.09 -0.39
O8–H16 1.01 0.96 -1.81